Effects of one substituent, computed (isolated molecules, 298.15 K, ±2 kJ/mol):

**Bond dissociation enthalpy**

substituent: molecule | product | bond dissociation enthalpy (kJ/mol)
- acetoxy: CC(=O)OCC(C)CBr | CC(=O)OC[CH]CBr + [CH3] | 367
- phenyl: CC(CBr)Cc1ccccc1 | [CH3] + BrC[CH]Cc1ccccc1 | 361
- acetamido: CC(=O)NCC(C)CBr | CC(=O)NC[CH]CBr + [CH3] | 364
- methylthio: CSCC(C)CBr | CSC[CH]CBr + [CH3] | 358
- methylsulfonyl: CC(CBr)CS(C)(=O)=O | [CH3] + CS(=O)(=O)C[CH]CBr | 358
- methoxy: COCC(C)CBr | COC[CH]CBr + [CH3] | 365
- aminomethyl: CC(CBr)CCN | [CH3] + NCC[CH]CBr | 359
- nitro: CC(CBr)C[N+](=O)[O-] | [CH3] + O=[N+]([O-])C[CH]CBr | 367
- acetyl: CC(=O)CC(C)CBr | CC(=O)C[CH]CBr + [CH3] | 366
- chloro: CC(CCl)CBr | [CH3] + ClC[CH]CBr | 365
- dimethylamino: CC(CBr)CN(C)C | [CH3] + CN(C)C[CH]CBr | 359
- carbamoyl: CC(CBr)CC(N)=O | [CH3] + NC(=O)C[CH]CBr | 366
- benzyl: CC(CBr)CCc1ccccc1 | [CH3] + BrC[CH]CCc1ccccc1 | 360
- isopropyl: CC(C)CC(C)CBr | CC(C)C[CH]CBr + [CH3] | 357
- amino: CC(CN)CBr | [CH3] + NC[CH]CBr | 362
- tert-butyl: CC(CBr)CC(C)(C)C | [CH3] + CC(C)(C)C[CH]CBr | 349
- bromo: CC(CBr)CBr | [CH3] + BrC[CH]CBr | 358
- cyclopropyl: CC(CBr)CC1CC1 | [CH3] + BrC[CH]CC1CC1 | 359
- methoxycarbonyl: COC(=O)CC(C)CBr | COC(=O)C[CH]CBr + [CH3] | 364
- methyl: CCC(C)CBr | CC[CH]CBr + [CH3] | 358
- fluoro: CC(CF)CBr | [CH3] + FC[CH]CBr | 367
- ethyl: CCCC(C)CBr | CCC[CH]CBr + [CH3] | 358
- mercapto: CC(CS)CBr | [CH3] + SC[CH]CBr | 359
- trifluoromethyl: CC(CBr)CC(F)(F)F | [CH3] + FC(F)(F)C[CH]CBr | 361
- hydroxy: CC(CO)CBr | [CH3] + OC[CH]CBr | 361
- H: CC(C)CBr | [CH3] + C[CH]CBr | 357
- formyl: CC(CBr)CC=O | [CH3] + O=CC[CH]CBr | 363
- cyano: CC(CBr)CC#N | [CH3] + N#CC[CH]CBr | 369
- ethynyl: C#CCC(C)CBr | C#CC[CH]CBr + [CH3] | 365
- hydroxymethyl: CC(CBr)CCO | [CH3] + OCC[CH]CBr | 355
- carboxy: CC(CBr)CC(=O)O | [CH3] + O=C(O)C[CH]CBr | 365
- vinyl: C=CCC(C)CBr | C=CC[CH]CBr + [CH3] | 361

**Proton affinity**

substituent: molecule | product | proton affinity (kJ/mol)
- methoxymethyl: COCC(C=O)Cc1ccccc1 | COCC(C=[OH+])Cc1ccccc1 | 865
- vinyl: C=CC(C=O)Cc1ccccc1 | C=CC(C=[OH+])Cc1ccccc1 | 828
- 2-thienyl: O=CC(Cc1ccccc1)c1cccs1 | [OH+]=CC(Cc1ccccc1)c1cccs1 | 833
- tert-butyl: CC(C)(C)C(C=O)Cc1ccccc1 | CC(C)(C)C(C=[OH+])Cc1ccccc1 | 846
- cyanomethyl: N#CCC(C=O)Cc1ccccc1 | N#CCC(C=[OH+])Cc1ccccc1 | 788
- H: O=CCCc1ccccc1 | [OH+]=CCCc1ccccc1 | 826
- 4-fluorophenyl: O=CC(Cc1ccccc1)c1ccc(F)cc1 | [OH+]=CC(Cc1ccccc1)c1ccc(F)cc1 | 819

substituent: molecule | product | proton affinity (kJ/mol)
- chloromethyl: COCC(N)CCCl | COCC([NH3+])CCCl | 949
- methoxycarbonyl: COCC(N)CC(=O)OC | COCC([NH3+])CC(=O)OC | 969
- mercapto: COCC(N)CS | COCC([NH3+])CS | 946
- carboxy: COCC(N)CC(=O)O | COCC([NH3+])CC(=O)O | 955
- tert-butyl: COCC(N)CC(C)(C)C | COCC([NH3+])CC(C)(C)C | 961
- dimethylamino: COCC(N)CN(C)C | COCC([NH3+])CN(C)C | 982
- phenyl: COCC(N)Cc1ccccc1 | COCC([NH3+])Cc1ccccc1 | 960
- cyclopropyl: COCC(N)CC1CC1 | COCC([NH3+])CC1CC1 | 961
- dimethylphosphino: COCC(N)CP(C)C | COCC([NH3+])CP(C)C | 965
- cyano: COCC(N)CC#N | COCC([NH3+])CC#N | 907
- aminomethyl: COCC(N)CCN | COCC([NH3+])CCN | 1001
- ethyl: CCCC(N)COC | CCCC([NH3+])COC | 951
- acetoxy: COCC(N)COC(C)=O | COCC([NH3+])COC(C)=O | 967
- ethynyl: C#CCC(N)COC | C#CCC([NH3+])COC | 945
- chloro: COCC(N)CCl | COCC([NH3+])CCl | 929
- H: COCC(C)N | COCC(C)[NH3+] | 942
- methyl: CCC(N)COC | CCC([NH3+])COC | 948
- methylsulfonyl: COCC(N)CS(C)(=O)=O | COCC([NH3+])CS(C)(=O)=O | 955